Computed isomers (gas phase, 298.15 K, machine-learned potential, ±1.4 kJ/mol)

**C8H15NO**

isomer: enthalpy above the lowest of these (kJ/mol)
CCCC(=O)/C=C/CCN: 156
CC(=O)CC[C@@H](N)C1CC1: 176
C[C@@H]1CCCC[C@H]1C(N)=O: 0

**C12H11NO**

CC#CCC(=O)/N=C\c1ccccc1: 8
CC#CCC(=O)/N=C/c1ccccc1: 0